Calculated electron affinities of radicals (gas phase, 298.15 K, ±1.9 kJ/mol):

radical	anion	electron affinity (kJ/mol)
[C]#CCC(=O)OC=C	[C-]#CCC(=O)OC=C	317
C#C[CH]C(=O)OC=C	C#C[CH-]C(=O)OC=C	228
CO[CH]C(=O)N(C)CF	CO[CH-]C(=O)N(C)CF	148
[NH]C=CCC=O	[NH-]C=CCC=O	156
NC=C[CH]C=O	NC=C[CH-]C=O	114